Relaxed molecules, calculated positions (pm). Atoms in the order of the SMILES, hydrogens last

atom x y z
C1 67.3 206.6 -180.5
C2 102.4 58.9 -181.4
S3 224.8 11.0 -57.5
C4 129.7 36.5 94.8
C5 3.7 -44.6 99.7
C6 7.2 -183.9 104.3
C7 -112.1 -254.4 108.1
N8 -233.0 -196.9 106.6
C9 -235.5 -63.8 101.4
C10 -121.3 15.8 98.0
H11 22.5 236.3 -85.9
H12 156.2 267.4 -196.4
H13 -4.6 228.8 -259.4
H14 13.6 -3.1 -168.2
H15 147.9 30.5 -276.3
H16 107.7 142.3 108.0
H17 197.7 6.3 174.3
H18 101.7 -236.5 104.0
H19 -111.3 -362.5 112.6
H20 -333.6 -18.1 100.1
H21 -130.7 123.6 94.4

SMILES: CCSCc1ccncc1

atom x y z
C1 -157.9 -312.9 122.0
C2 -90.4 -223.6 76.8
C3 -3.6 -129.2 15.6
C4 5.7 3.4 37.4
C5 -74.2 78.1 138.4
O6 -48.0 191.0 172.0
O7 -177.9 9.9 189.6
C8 101.8 89.2 -36.1
C9 159.5 49.3 -168.4
C10 56.7 158.8 -162.0
H11 -219.1 -388.7 164.3
H12 64.9 -171.7 -56.7
H13 -218.7 69.3 253.9
H14 164.7 149.1 28.4
H15 128.9 -44.5 -212.3
H16 262.0 76.7 -187.7
H17 88.3 260.8 -177.1
H18 -42.4 135.1 -198.0

SMILES: C#C/C=C(\C(=O)O)C1CC1